## Geometry (computed, isolated molecules, Å, at the energy minimum)

### C#CC[C@H](C=C)OC/C=C\Br, C9H11BrO

22
C9H11BrO
C -0.52 -3.03 -2.40
C 0.12 -2.08 -2.02
C 0.88 -0.93 -1.54
C 0.11 -0.12 -0.48
C -1.19 0.40 -1.03
C -1.42 1.68 -1.31
O 0.98 0.91 -0.08
C 0.67 1.42 1.21
C 1.11 0.48 2.29
C 0.33 -0.15 3.17
Br -1.54 0.04 3.25
H -1.07 -3.87 -2.74
H 1.12 -0.26 -2.36
H 1.81 -1.26 -1.09
H -0.11 -0.79 0.36
H -1.95 -0.34 -1.22
H -0.67 2.44 -1.13
H -2.37 2.00 -1.72
H 1.22 2.36 1.29
H -0.40 1.64 1.29
H 2.17 0.27 2.34
H 0.71 -0.82 3.91

Rotational constants (GHz): 1.112, 0.393, 0.371

### CC(C)CC[C@H](C)C(N)=O, C8H17NO

27
C8H17NO
C -0.92 -1.38 -2.20
C 0.32 -0.51 -2.03
C 0.43 0.48 -3.19
C 0.32 0.24 -0.70
C 0.34 -0.65 0.52
C 0.42 0.13 1.83
C 0.51 -0.81 3.03
C -0.82 0.99 1.99
N -0.60 2.32 2.18
O -1.94 0.52 1.96
H -0.91 -1.87 -3.18
H -1.82 -0.77 -2.13
H -0.98 -2.16 -1.44
H 1.21 -1.16 -2.05
H 1.32 1.10 -3.10
H -0.44 1.14 -3.21
H 0.48 -0.04 -4.15
H -0.57 0.89 -0.67
H 1.19 0.91 -0.67
H -0.57 -1.26 0.57
H 1.19 -1.34 0.47
H 1.31 0.77 1.81
H 1.39 -1.46 2.94
H -0.38 -1.44 3.07
H 0.59 -0.26 3.97
H 0.32 2.71 2.12
H -1.39 2.93 2.26

Rotational constants (GHz): 2.048, 0.649, 0.603

### CP(C)c1ccccc1C(=O)NC1CCCC1, C14H20NOP

37
C14H20NOP
C 0.66 -3.12 1.55
P 0.20 -1.59 0.64
C -0.89 -0.83 1.91
C 1.70 -0.55 0.87
C 2.89 -1.10 1.36
C 4.02 -0.32 1.56
C 3.99 1.04 1.29
C 2.82 1.61 0.81
C 1.69 0.83 0.57
C 0.51 1.58 0.01
O 0.21 2.69 0.42
N -0.14 0.99 -1.02
C -1.28 1.63 -1.67
C -1.62 0.87 -2.94
C -2.35 -0.39 -2.44
C -3.02 0.03 -1.11
C -2.56 1.48 -0.85
H 1.39 -3.70 0.99
H -0.25 -3.73 1.62
H 1.03 -2.92 2.55
H -0.40 -0.79 2.88
H -1.81 -1.42 1.99
H -1.16 0.18 1.61
H 2.93 -2.15 1.61
H 4.93 -0.79 1.93
H 4.86 1.65 1.45
H 2.76 2.67 0.60
H 0.13 0.07 -1.31
H -1.02 2.67 -1.84
H -0.74 0.65 -3.55
H -2.29 1.48 -3.54
H -3.06 -0.76 -3.18
H -1.64 -1.19 -2.26
H -2.70 -0.63 -0.31
H -4.11 -0.03 -1.17
H -2.39 1.70 0.21
H -3.29 2.19 -1.22

Rotational constants (GHz): 0.665, 0.323, 0.252

### C=Cc1nc(NC(C)=O)cc([N+](=O)[O-])n1, C8H8N4O3

23
C8H8N4O3
C 0.36 3.73 2.12
C 0.62 3.00 1.03
C 0.17 1.61 0.88
N 0.50 1.01 -0.27
C 0.10 -0.26 -0.43
N 0.48 -0.80 -1.64
C 0.21 -2.06 -2.13
C 0.82 -2.34 -3.48
O -0.45 -2.88 -1.52
C -0.63 -0.94 0.55
C -0.88 -0.19 1.67
N -1.64 -0.83 2.79
O -2.00 -1.98 2.61
O -1.84 -0.16 3.79
N -0.51 1.05 1.88
H -0.19 3.31 2.95
H 0.71 4.75 2.20
H 1.17 3.41 0.19
H 1.01 -0.16 -2.22
H 0.96 -1.44 -4.07
H 0.19 -3.05 -4.01
H 1.80 -2.81 -3.32
H -0.95 -1.96 0.43

Rotational constants (GHz): 0.823, 0.421, 0.279

### C=CC/N=C(/CCC#N)OC, C8H12N2O

23
C8H12N2O
C 2.43 1.35 -2.21
C 2.92 0.71 -1.15
C 2.10 0.06 -0.07
N 0.67 0.20 -0.32
C -0.12 -0.32 0.53
C -1.61 -0.22 0.35
C -1.96 0.55 -0.92
C -3.42 0.64 -1.07
N -4.57 0.69 -1.17
O 0.36 -0.97 1.62
C -0.55 -1.55 2.55
H 3.10 1.78 -2.94
H 1.37 1.44 -2.36
H 3.99 0.63 -1.01
H 2.36 -1.00 -0.00
H 2.36 0.49 0.90
H -2.05 0.28 1.22
H -2.04 -1.22 0.32
H -1.54 0.05 -1.79
H -1.54 1.55 -0.89
H 0.07 -2.01 3.31
H -1.18 -0.80 3.01
H -1.16 -2.32 2.08

Rotational constants (GHz): 1.273, 0.636, 0.429

### CCOc1ccc(C(=O)[C@H]2CCCO2)cc1, C13H16O3

32
C13H16O3
C -2.75 -5.03 1.36
C -1.97 -3.74 1.40
O -1.62 -3.41 0.07
C -0.91 -2.28 -0.13
C -0.56 -2.01 -1.46
C 0.17 -0.88 -1.77
C 0.56 0.02 -0.76
C 1.36 1.21 -1.15
O 1.69 1.40 -2.30
C 1.76 2.20 -0.04
C 2.48 3.42 -0.59
C 1.32 4.36 -0.89
C 0.39 4.07 0.27
O 0.56 2.68 0.58
C 0.21 -0.26 0.56
C -0.52 -1.40 0.88
H -3.03 -5.33 2.37
H -2.15 -5.82 0.91
H -3.66 -4.91 0.77
H -2.57 -2.93 1.83
H -1.06 -3.85 2.00
H -0.87 -2.70 -2.23
H 0.45 -0.66 -2.79
H 2.35 1.66 0.71
H 3.12 3.84 0.19
H 3.08 3.17 -1.46
H 1.61 5.40 -0.95
H 0.85 4.07 -1.83
H 0.67 4.66 1.15
H -0.66 4.24 0.05
H 0.47 0.43 1.35
H -0.78 -1.59 1.91

Rotational constants (GHz): 1.553, 0.219, 0.201